Vibrations (computed, gas phase, harmonic)

c1ccc(OCOCOC[C@@H]2CO2)cc1, C11H14O4

Vibrational wavenumbers, cm⁻¹: 20, 22, 35, 55, 72, 98, 145, 183, 213, 261, 305, 362, 415, 420, 437, 485, 512, 543, 615, 630, 661, 703, 767, 796, 806, 838, 880, 908, 937, 958, 980, 998, 1000, 1013, 1016, 1043, 1050, 1089, 1103, 1105, 1150, 1162, 1168, 1171, 1174, 1194, 1196, 1227, 1264, 1277, 1291, 1315, 1334, 1353, 1360, 1381, 1427, 1451, 1478, 1492, 1504, 1522, 1526, 1536, 1540, 1639, 1652, 3010, 3053, 3060, 3067, 3113, 3127, 3132, 3148, 3184, 3192, 3206, 3208, 3213, 3226
Zero-point energy: 629.2 kJ/mol
Entropy at 298.15 K (vibrations below 60 cm^-1 counted as 60): 502.0 J/(mol K)
Rotational constants (GHz): 2.648, 0.188, 0.182

c1coc(COCOC[C@@H]2CO2)c1, C9H12O4

Vibrational wavenumbers, cm⁻¹: 25, 32, 55, 70, 82, 130, 168, 224, 277, 315, 388, 393, 439, 475, 612, 631, 636, 752, 765, 827, 843, 881, 882, 900, 920, 936, 944, 996, 996, 1024, 1034, 1099, 1112, 1116, 1162, 1162, 1168, 1186, 1190, 1201, 1252, 1259, 1267, 1282, 1316, 1343, 1392, 1401, 1427, 1441, 1474, 1483, 1512, 1523, 1540, 1545, 1643, 3005, 3026, 3040, 3070, 3086, 3106, 3115, 3145, 3215, 3256, 3268, 3291
Zero-point energy: 536.9 kJ/mol
Entropy at 298.15 K (vibrations below 60 cm^-1 counted as 60): 468.6 J/(mol K)
Rotational constants (GHz): 0.949, 0.711, 0.468

c1coc(COCOCc2ccncc2)c1, C12H13NO3

Vibrational wavenumbers, cm⁻¹: 27, 33, 44, 66, 77, 113, 128, 182, 261, 296, 318, 351, 375, 381, 433, 499, 587, 612, 633, 655, 677, 752, 754, 786, 804, 840, 858, 886, 888, 900, 934, 952, 978, 982, 995, 1002, 1006, 1011, 1038, 1089, 1099, 1110, 1112, 1152, 1186, 1192, 1237, 1242, 1250, 1259, 1261, 1299, 1305, 1338, 1368, 1401, 1410, 1431, 1439, 1446, 1496, 1504, 1515, 1532, 1548, 1613, 1650, 1651, 3014, 3028, 3030, 3087, 3090, 3096, 3170, 3174, 3192, 3196, 3254, 3267, 3291
Zero-point energy: 616.9 kJ/mol
Entropy at 298.15 K (vibrations below 60 cm^-1 counted as 60): 498.4 J/(mol K)
Rotational constants (GHz): 0.721, 0.461, 0.319

c1csc(COCOCC2CC2)c1, C10H14O2S

Vibrational wavenumbers, cm⁻¹: 22, 31, 32, 61, 85, 144, 170, 246, 263, 316, 348, 365, 438, 504, 514, 573, 613, 650, 698, 715, 765, 782, 819, 849, 850, 873, 917, 918, 929, 942, 974, 997, 1042, 1052, 1064, 1084, 1092, 1099, 1138, 1146, 1183, 1202, 1206, 1211, 1228, 1258, 1310, 1317, 1343, 1377, 1388, 1403, 1431, 1449, 1475, 1478, 1497, 1501, 1518, 1522, 1579, 3018, 3048, 3059, 3098, 3116, 3118, 3141, 3147, 3168, 3207, 3225, 3229, 3242, 3253
Zero-point energy: 592.5 kJ/mol
Entropy at 298.15 K (vibrations below 60 cm^-1 counted as 60): 478.1 J/(mol K)
Rotational constants (GHz): 2.167, 0.297, 0.280

c1csc(COCOCc2cccs2)c1, C11H12O2S2

Vibrational wavenumbers, cm⁻¹: 18, 24, 41, 52, 70, 114, 129, 186, 238, 287, 298, 344, 356, 421, 500, 504, 570, 574, 587, 637, 659, 697, 713, 714, 721, 763, 772, 843, 847, 873, 874, 915, 918, 938, 981, 992, 1008, 1064, 1065, 1093, 1099, 1100, 1151, 1186, 1209, 1213, 1248, 1261, 1289, 1312, 1337, 1386, 1392, 1402, 1417, 1440, 1477, 1485, 1492, 1509, 1517, 1581, 1588, 3002, 3026, 3037, 3070, 3085, 3100, 3206, 3211, 3222, 3224, 3252, 3252
Zero-point energy: 551.3 kJ/mol
Entropy at 298.15 K (vibrations below 60 cm^-1 counted as 60): 505.7 J/(mol K)
Rotational constants (GHz): 0.775, 0.337, 0.256

C#CCCOCC, C6H10O

Vibrational wavenumbers, cm⁻¹: 56, 98, 101, 146, 210, 250, 338, 389, 412, 542, 644, 655, 800, 826, 898, 974, 1063, 1083, 1094, 1162, 1178, 1190, 1240, 1307, 1312, 1314, 1394, 1416, 1456, 1489, 1493, 1509, 1524, 1540, 2179, 2983, 2993, 3017, 3030, 3051, 3061, 3108, 3131, 3137, 3464
Zero-point energy: 384.4 kJ/mol
Entropy at 298.15 K (vibrations below 60 cm^-1 counted as 60): 380.4 J/(mol K)
Rotational constants (GHz): 15.133, 0.902, 0.870